Calculated positions (Å), a relaxed molecule. Atoms in the order of the SMILES, hydrogens last

## COC/C=C/[C@H](O)CCl

20
COC/C=C/[C@H](O)CCl
C -0.227 -2.192 2.314
O 1.105 -1.745 2.181
C 1.180 -0.417 1.701
C 0.740 -0.290 0.276
C -0.226 0.536 -0.120
C -0.666 0.708 -1.541
O 0.013 -0.219 -2.356
C -0.378 2.134 -1.979
Cl -0.959 2.398 -3.651
H -0.741 -2.227 1.352
H -0.792 -1.538 2.988
H -0.185 -3.191 2.737
H 0.587 0.251 2.339
H 2.229 -0.136 1.796
H 1.242 -0.914 -0.452
H -0.746 1.152 0.609
H -1.749 0.546 -1.600
H -0.231 -0.032 -3.267
H 0.692 2.321 -1.979
H -0.889 2.855 -1.347

Double bond: C4=C5

Angles: C1–O2–C3 112°, O2–C3–C4 113°, C3–C4–C5 123°, C4–C5–C6 125°, C5–C6–O7 109°, C5–C6–C8 109°, O7–C6–C8 111°, C6–C8–Cl9 110°

C6 [C@H]: H17, O7, C8 anticlockwise seen from C5
C4=C5 E: C3 and C6 on opposite sides